Tautomers (calculated, gas phase, 298.15 K, machine-learned potential, ±1.8 kJ/mol)

{"tautomer_a": "COC(=O)C[SiH2]C(F)(F)F", "tautomer_b": "COC(O)=C[SiH2]C(F)(F)F", "delta_h_a_to_b_kj_per_mol": 84.4, "delta_g_a_to_b_kj_per_mol": 87.3}
{"tautomer_a": "COC(=O)C[SiH2]c1ccccc1", "tautomer_b": "COC(O)=C[SiH2]c1ccccc1", "delta_h_a_to_b_kj_per_mol": 96.4, "delta_g_a_to_b_kj_per_mol": 97.1}
{"tautomer_a": "COC(=O)C[SiH2]c1ccco1", "tautomer_b": "COC(O)=C[SiH2]c1ccco1", "delta_h_a_to_b_kj_per_mol": 95.0, "delta_g_a_to_b_kj_per_mol": 93.9}
{"tautomer_a": "COC(=O)[SiH2]CNC(C)=O", "tautomer_b": "C=C(O)NC[SiH2]C(=O)OC", "delta_h_a_to_b_kj_per_mol": 108.0, "delta_g_a_to_b_kj_per_mol": 115.5}
{"tautomer_a": "COC(=O)[SiH2]CNC(C)=O", "tautomer_b": "COC(=O)[SiH2]CN=C(C)O", "delta_h_a_to_b_kj_per_mol": 52.8, "delta_g_a_to_b_kj_per_mol": 56.1}
{"tautomer_a": "COC[SiH2]C(C)=O", "tautomer_b": "C=C(O)[SiH2]COC", "delta_h_a_to_b_kj_per_mol": 33.7, "delta_g_a_to_b_kj_per_mol": 36.4}
{"tautomer_a": "COC[SiH2]C(N)=O", "tautomer_b": "COC[SiH2]C(=N)O", "delta_h_a_to_b_kj_per_mol": 45.6, "delta_g_a_to_b_kj_per_mol": 46.1}
{"tautomer_a": "COC[SiH2]CNC(C)=O", "tautomer_b": "C=C(O)NC[SiH2]COC", "delta_h_a_to_b_kj_per_mol": 107.0, "delta_g_a_to_b_kj_per_mol": 114.4}
{"tautomer_a": "COC[SiH2]CNC(C)=O", "tautomer_b": "COC[SiH2]CN=C(C)O", "delta_h_a_to_b_kj_per_mol": 43.0, "delta_g_a_to_b_kj_per_mol": 50.3}
{"tautomer_a": "CO[SiH2]CC(=O)O", "tautomer_b": "CO[SiH2]C=C(O)O", "delta_h_a_to_b_kj_per_mol": 73.8, "delta_g_a_to_b_kj_per_mol": 74.1}